Calculated acidities (isolated molecules, 298.15 K, ±0.02 eV)

CC(=O)Nc1ccnc(O)c1

ion formed: atom | deprotonation enthalpy (eV)
CC(=O)[N-]c1ccnc(O)c1: N | 14.824
CC(=O)Nc1ccnc([O-])c1: O | 14.938
[CH2-]C(=O)Nc1ccnc(O)c1: C | 15.647

CC(=O)Oc1ccnc(O)c1

CC(=O)Oc1ccnc([O-])c1: O | 14.810
[CH2-]C(=O)Oc1ccnc(O)c1: C | 15.392

CC(C)(C)c1ccnc(O)c1

CC(C)(C)c1ccnc([O-])c1: O | 15.116